## Computed conformers of Cc1ccc(/C=C\[C@H](Br)C=O)cc1 (isolated molecules, atoms numbered as in the SMILES, hydrogens last, machine-learned potential, ±0.004 eV)

{"conformer": "1", "shape": "C4-C5-C6-C7 -142°; C6-C7-C8-Br9 -104°; C7-C8-C10-O11 1°", "energy_above_the_lowest_ev": 0.000}
{"conformer": "2", "shape": "C4-C5-C6-C7 40°; C6-C7-C8-Br9 -104°; C7-C8-C10-O11 0°", "energy_above_the_lowest_ev": 0.001}
{"conformer": "3", "shape": "C4-C5-C6-C7 -39°; C6-C7-C8-Br9 -133°; C7-C8-C10-O11 -114°", "energy_above_the_lowest_ev": 0.007}
{"conformer": "4", "shape": "C4-C5-C6-C7 -41°; C6-C7-C8-Br9 -132°; C7-C8-C10-O11 -114°", "energy_above_the_lowest_ev": 0.009}
{"conformer": "5", "shape": "C4-C5-C6-C7 -48°; C6-C7-C8-Br9 -124°; C7-C8-C10-O11 -6°", "energy_above_the_lowest_ev": 0.049}